Isomers, computed (gas phase, 298.15 K)

C13H11N5O (±0.3 kcal/mol)

isomer	enthalpy above the lowest of these (kcal/mol)
OCc1cc(/C=N/c2cnc[nH]2)c2cncnc2c1	0.0
OCc1cc(/C=N\c2cnc[nH]2)c2cncnc2c1	4.5

C5H7NO2S (±0.19 kcal/mol)

isomer	enthalpy above the lowest of these (kcal/mol)
N#C[C@](O)(CS)[C@H]1CO1	0.0
N#C[C@](O)(CS)[C@@H]1CO1	0.3

C9H13F3N2 (±0.2 kcal/mol)

isomer	enthalpy above the lowest of these (kcal/mol)
CC[C@]1(CN)[C@H](C#N)C[C@@]1(F)C(F)F	0.0
CC[C@]1(CN)[C@@H](C#N)C[C@@]1(F)C(F)F	0.4
CC[C@]1(CN)[C@@H](C#N)C[C@]1(F)C(F)F	0.5
CC[C@]1(CN)[C@H](C#N)C[C@]1(F)C(F)F	1.0

C15H17N (±0.3 kcal/mol)

isomer	enthalpy above the lowest of these (kcal/mol)
C=C[C@@H]1CC[C@@H](c2ccc(C#N)cc2)CC1	0.0
C=C[C@@H]1CC[C@H](c2ccc(C#N)cc2)CC1	1.5

C9H16O2 (±0.5 kcal/mol)

isomer	enthalpy above the lowest of these (kcal/mol)
CC(C)[C@H]1CC[C@@H]1CC(=O)O	0.0
CO[C@@H]1CC[C@@H](C(C)=O)CC1	7.6
C=CCOCOCC1CCC1	54.8

C4H4BrN3O (±0.4 kcal/mol)

isomer	enthalpy above the lowest of these (kcal/mol)
NC(=O)c1nc(Br)c[nH]1	0.0
NC(=O)c1cc(Br)[nH]n1	15.9
COc1ncnnc1Br	52.1
Cc1nnnc(Br)c1O	57.3
[N-]=[N+]=NC(=O)/C=C/CBr	61.3

C16H28N6 (±0.9 kcal/mol)

isomer	enthalpy above the lowest of these (kcal/mol)
NNc1cnn([C@H](N)C[C@H]2CCC[C@@H]3C[C@H]4CCCC[C@]432)n1	0.0
CC(C)(C)[C@@H]1CC[C@@H](/C=C(/NN)N(N)c2cccnn2)CC1	21.3

C5H10OS2 (±0.4 kcal/mol)

isomer	enthalpy above the lowest of these (kcal/mol)
C[C@H]1SC[C@@H](CO)S1	0.0
OCCC1SCCS1	2.8
CCOC1SCCS1	7.9
CS[C@H]1C[C@H](S)CO1	8.4
COC1SCCCS1	11.9